# Calculated enthalpies of homolysis (gas phase, 298.15 K, machine-learned potential, ±0.5 kcal/mol)

## N#Cc1cccc(N)n1

{"bond": "C-C", "radicals_formed": "[C]#N + Nc1ccc[c]n1", "enthalpy_of_homolysis_kcal_per_mol": 127.1}
{"bond": "C-N", "radicals_formed": "N#Cc1ccc[c]n1 + [NH2]", "enthalpy_of_homolysis_kcal_per_mol": 106.9}
{"bond": "C-H", "radicals_formed": "N#Cc1[c]ccc(N)n1 + [H]", "enthalpy_of_homolysis_kcal_per_mol": 115.9}
{"bond": "C-H", "radicals_formed": "N#Cc1c[c]cc(N)n1 + [H]", "enthalpy_of_homolysis_kcal_per_mol": 112.9}
{"bond": "C-H", "radicals_formed": "N#Cc1cc[c]c(N)n1 + [H]", "enthalpy_of_homolysis_kcal_per_mol": 113.5}
{"bond": "N-H", "radicals_formed": "N#Cc1cccc([NH])n1 + [H]", "enthalpy_of_homolysis_kcal_per_mol": 97.4}

## N#Cc1cccc(O)n1

{"bond": "C-C", "radicals_formed": "[C]#N + Oc1ccc[c]n1", "enthalpy_of_homolysis_kcal_per_mol": 127.2}
{"bond": "C-O", "radicals_formed": "N#Cc1ccc[c]n1 + [OH]", "enthalpy_of_homolysis_kcal_per_mol": 116.0}
{"bond": "C-H", "radicals_formed": "N#Cc1[c]ccc(O)n1 + [H]", "enthalpy_of_homolysis_kcal_per_mol": 116.1}
{"bond": "C-H", "radicals_formed": "N#Cc1c[c]cc(O)n1 + [H]", "enthalpy_of_homolysis_kcal_per_mol": 113.4}
{"bond": "C-H", "radicals_formed": "N#Cc1cc[c]c(O)n1 + [H]", "enthalpy_of_homolysis_kcal_per_mol": 115.5}
{"bond": "O-H", "radicals_formed": "N#Cc1cccc([O])n1 + [H]", "enthalpy_of_homolysis_kcal_per_mol": 99.9}

## N#Cc1cccc(S)n1

{"bond": "C-C", "radicals_formed": "[C]#N + Sc1ccc[c]n1", "enthalpy_of_homolysis_kcal_per_mol": 126.3}
{"bond": "C-S", "radicals_formed": "N#Cc1ccc[c]n1 + [SH]", "enthalpy_of_homolysis_kcal_per_mol": 85.6}
{"bond": "C-H", "radicals_formed": "N#Cc1[c]ccc(S)n1 + [H]", "enthalpy_of_homolysis_kcal_per_mol": 115.5}
{"bond": "C-H", "radicals_formed": "N#Cc1c[c]cc(S)n1 + [H]", "enthalpy_of_homolysis_kcal_per_mol": 113.1}
{"bond": "C-H", "radicals_formed": "N#Cc1cc[c]c(S)n1 + [H]", "enthalpy_of_homolysis_kcal_per_mol": 114.2}
{"bond": "S-H", "radicals_formed": "N#Cc1cccc([S])n1 + [H]", "enthalpy_of_homolysis_kcal_per_mol": 87.6}

## N#Cc1cccc([N+](=O)[O-])n1

{"bond": "C-C", "radicals_formed": "[C]#N + O=[N+]([O-])c1ccc[c]n1", "enthalpy_of_homolysis_kcal_per_mol": 124.9}
{"bond": "C-H", "radicals_formed": "N#Cc1[c]ccc([N+](=O)[O-])n1 + [H]", "enthalpy_of_homolysis_kcal_per_mol": 115.8}
{"bond": "C-H", "radicals_formed": "N#Cc1c[c]cc([N+](=O)[O-])n1 + [H]", "enthalpy_of_homolysis_kcal_per_mol": 114.0}
{"bond": "C-H", "radicals_formed": "N#Cc1cc[c]c([N+](=O)[O-])n1 + [H]", "enthalpy_of_homolysis_kcal_per_mol": 116.0}
{"bond": "C-N", "radicals_formed": "N#Cc1ccc[c]n1 + O=[N+][O-]", "enthalpy_of_homolysis_kcal_per_mol": 64.5}

## NC(=O)c1cccc(-c2ccccc2)n1

{"bond": "C-N", "radicals_formed": "[NH2] + O=[C]c1cccc(-c2ccccc2)n1", "enthalpy_of_homolysis_kcal_per_mol": 104.8}
{"bond": "C-C", "radicals_formed": "N[C]=O + [c]1cccc(-c2ccccc2)n1", "enthalpy_of_homolysis_kcal_per_mol": 99.5}
{"bond": "C-C", "radicals_formed": "NC(=O)c1ccc[c]n1 + [c]1ccccc1", "enthalpy_of_homolysis_kcal_per_mol": 114.9}
{"bond": "N-H", "radicals_formed": "[NH]C(=O)c1cccc(-c2ccccc2)n1 + [H]", "enthalpy_of_homolysis_kcal_per_mol": 116.1}
{"bond": "C-H", "radicals_formed": "NC(=O)c1[c]ccc(-c2ccccc2)n1 + [H]", "enthalpy_of_homolysis_kcal_per_mol": 116.0}
{"bond": "C-H", "radicals_formed": "NC(=O)c1c[c]cc(-c2ccccc2)n1 + [H]", "enthalpy_of_homolysis_kcal_per_mol": 112.3}
{"bond": "C-H", "radicals_formed": "NC(=O)c1cc[c]c(-c2ccccc2)n1 + [H]", "enthalpy_of_homolysis_kcal_per_mol": 112.5}
{"bond": "C-H", "radicals_formed": "NC(=O)c1cccc(-c2[c]cccc2)n1 + [H]", "enthalpy_of_homolysis_kcal_per_mol": 111.8}
{"bond": "C-H", "radicals_formed": "NC(=O)c1cccc(-c2c[c]ccc2)n1 + [H]", "enthalpy_of_homolysis_kcal_per_mol": 112.7}
{"bond": "C-H", "radicals_formed": "NC(=O)c1cccc(-c2cc[c]cc2)n1 + [H]", "enthalpy_of_homolysis_kcal_per_mol": 113.0}

## NC(=O)c1cccc(Br)n1

{"bond": "C-N", "radicals_formed": "[NH2] + O=[C]c1cccc(Br)n1", "enthalpy_of_homolysis_kcal_per_mol": 105.6}
{"bond": "C-C", "radicals_formed": "N[C]=O + Brc1ccc[c]n1", "enthalpy_of_homolysis_kcal_per_mol": 100.7}
{"bond": "C-Br", "radicals_formed": "NC(=O)c1ccc[c]n1 + [Br]", "enthalpy_of_homolysis_kcal_per_mol": 78.0}
{"bond": "N-H", "radicals_formed": "[NH]C(=O)c1cccc(Br)n1 + [H]", "enthalpy_of_homolysis_kcal_per_mol": 116.8}
{"bond": "C-H", "radicals_formed": "NC(=O)c1[c]ccc(Br)n1 + [H]", "enthalpy_of_homolysis_kcal_per_mol": 116.5}
{"bond": "C-H", "radicals_formed": "NC(=O)c1c[c]cc(Br)n1 + [H]", "enthalpy_of_homolysis_kcal_per_mol": 112.7}
{"bond": "C-H", "radicals_formed": "NC(=O)c1cc[c]c(Br)n1 + [H]", "enthalpy_of_homolysis_kcal_per_mol": 114.9}